# Computed vibrations (isolated molecules, harmonic)

## C=C[C@H](N/C=C\CF)c1ccc(Cl)cc1, C12H13ClFN

Harmonic vibrations (cm^-1): 32, 39, 51, 62, 81, 98, 136, 167, 174, 235, 309, 320, 335, 351, 396, 415, 459, 498, 538, 575, 622, 639, 652, 697, 718, 743, 757, 821, 845, 861, 943, 958, 960, 966, 981, 989, 1009, 1023, 1034, 1041, 1089, 1119, 1125, 1156, 1187, 1202, 1232, 1264, 1284, 1302, 1319, 1326, 1333, 1360, 1394, 1433, 1439, 1452, 1510, 1519, 1532, 1622, 1646, 1691, 1705, 3011, 3049, 3129, 3150, 3164, 3172, 3176, 3191, 3210, 3212, 3222, 3244, 3578
Zero-point energy: 6.092 eV
Entropy at 298.15 K (vibrations below 60 cm^-1 counted as 60): 517.8 J/(mol K)
Rotational constants (GHz): 0.776, 0.291, 0.241

## CC[C@H](CN)C[N+](=O)[O-], C5H12N2O2

Harmonic vibrations (cm^-1): 42, 84, 120, 150, 187, 213, 255, 265, 287, 402, 470, 482, 516, 632, 755, 804, 819, 885, 916, 923, 959, 1005, 1045, 1082, 1109, 1157, 1188, 1193, 1247, 1283, 1299, 1348, 1364, 1386, 1398, 1419, 1425, 1430, 1489, 1495, 1507, 1511, 1524, 1600, 1668, 3002, 3031, 3036, 3039, 3072, 3085, 3113, 3116, 3125, 3185, 3512, 3599
Zero-point energy: 4.975 eV
Entropy at 298.15 K (vibrations below 60 cm^-1 counted as 60): 410.8 J/(mol K)
Rotational constants (GHz): 1.793, 1.522, 0.946

## C=CCCn1ncc(O)n1, C6H9N3O

Harmonic vibrations (cm^-1): 40, 50, 78, 138, 230, 325, 330, 352, 417, 450, 474, 643, 654, 667, 709, 761, 820, 857, 940, 948, 985, 1011, 1020, 1041, 1056, 1133, 1169, 1224, 1260, 1265, 1324, 1350, 1370, 1391, 1405, 1437, 1458, 1485, 1492, 1531, 1602, 1697, 3042, 3078, 3099, 3142, 3143, 3152, 3239, 3292, 3826
Zero-point energy: 4.191 eV
Entropy at 298.15 K (vibrations below 60 cm^-1 counted as 60): 405.8 J/(mol K)
Rotational constants (GHz): 2.329, 0.926, 0.847

## CO[C@](O)(CC(=O)O)Cc1ccccc1, C11H14O4

Harmonic vibrations (cm^-1): 36, 46, 54, 65, 97, 139, 161, 180, 240, 250, 298, 308, 364, 384, 412, 415, 475, 532, 546, 576, 629, 636, 667, 684, 709, 730, 781, 795, 831, 860, 901, 918, 928, 939, 988, 1005, 1019, 1051, 1068, 1072, 1097, 1110, 1170, 1177, 1183, 1200, 1207, 1219, 1227, 1239, 1300, 1311, 1338, 1355, 1369, 1421, 1458, 1468, 1480, 1482, 1490, 1502, 1516, 1534, 1632, 1654, 1790, 3041, 3049, 3070, 3103, 3118, 3144, 3147, 3174, 3182, 3190, 3199, 3207, 3677, 3759
Zero-point energy: 6.496 eV
Entropy at 298.15 K (vibrations below 60 cm^-1 counted as 60): 502.1 J/(mol K)
Rotational constants (GHz): 1.629, 0.310, 0.306

## O=C[C@H](/C=C/Cl)Oc1ccccc1, C10H9ClO2

Harmonic vibrations (cm^-1): 38, 50, 72, 79, 110, 171, 194, 230, 276, 301, 370, 417, 420, 496, 515, 590, 627, 658, 703, 765, 804, 828, 834, 900, 904, 936, 963, 981, 1000, 1014, 1038, 1050, 1083, 1106, 1146, 1172, 1201, 1250, 1271, 1282, 1313, 1328, 1351, 1364, 1394, 1492, 1533, 1639, 1652, 1682, 1786, 2946, 3040, 3187, 3194, 3196, 3206, 3213, 3218, 3243
Zero-point energy: 4.514 eV
Entropy at 298.15 K (vibrations below 60 cm^-1 counted as 60): 467.1 J/(mol K)
Rotational constants (GHz): 1.354, 0.329, 0.272